Computed proton affinities of OCCC1CCNCC1 (gas phase, 298.15 K, ±0.5 kcal/mol):

ion formed	atom	proton affinity (kcal/mol)
OCCC1CC[NH2+]CC1	N	230.6